Conformers of C=C[C@@H]([SiH3])OC(=O)CCOC, computed (isolated molecules, atoms numbered as in the SMILES, hydrogens last, machine-learned potential, ±0.4 kJ/mol):

{"conformer": "1", "shape": "C1-C2-C3-Si4 -112°; C2-C3-O5-C6 150°; C3-O5-C6-O7 -1°; O5-C6-C8-C9 -129°; C6-C8-C9-O10 64°", "relative_energy_kj_per_mol": 0.0}
{"conformer": "2", "shape": "C1-C2-C3-Si4 103°; C2-C3-O5-C6 157°; C3-O5-C6-O7 -1°; O5-C6-C8-C9 -132°; C6-C8-C9-O10 65°", "relative_energy_kj_per_mol": 1.1}
{"conformer": "3", "shape": "C1-C2-C3-Si4 -114°; C2-C3-O5-C6 145°; C3-O5-C6-O7 4°; O5-C6-C8-C9 49°; C6-C8-C9-O10 57°", "relative_energy_kj_per_mol": 2.8}
{"conformer": "4", "shape": "C1-C2-C3-Si4 106°; C2-C3-O5-C6 157°; C3-O5-C6-O7 -4°; O5-C6-C8-C9 -47°; C6-C8-C9-O10 -56°", "relative_energy_kj_per_mol": 2.9}
{"conformer": "5", "shape": "C1-C2-C3-Si4 103°; C2-C3-O5-C6 154°; C3-O5-C6-O7 1°; O5-C6-C8-C9 -178°; C6-C8-C9-O10 -180°", "relative_energy_kj_per_mol": 3.3}